## Tautomers (computed, gas phase, 298.15 K, ±0.4 kcal/mol)

tautomer A: tautomer B; ΔH (A to B) (kcal/mol); ΔG (A to B) (kcal/mol); B at equilibrium (%)
- CCCCC(C)C(=O)O: CCCCC(C)=C(O)O; 25.3; 25.1; <1
- CCCCC(C)[N+](=O)[O-]: CCCCC(C)=[N+]([O-])O; 11.8; 11.6; <1
- COC(=O)C(C)CCF: COC(O)=C(C)CCF; 25.6; 25.7; <1
- COC(=O)C(C)CCS: COC(O)=C(C)CCS; 26.7; 26.2; <1
- COC(=O)CCC(C)C: COC(O)=CCC(C)C; 25.3; 25.0; <1
- COC(=O)CCC(C)F: COC(O)=CCC(C)F; 25.7; 25.6; <1
- COC(=O)CCC(C)O: COC(O)=CCC(C)O; 24.6; 24.2; <1
- COC(C)CCC(=O)O: COC(C)CC=C(O)O; 21.4; 22.0; <1